Tautomers, calculated (isolated molecules, 298.15 K, ±1.5 to 4 kJ/mol)

tautomer A,tautomer B,ΔH (A to B) (kJ/mol),ΔG (A to B) (kJ/mol)
COC(=O)CC(C)OC(C)=O,C=C(O)OC(C)CC(=O)OC,103,108
COC(=O)CC(C)OC(C)=O,COC(O)=CC(C)OC(C)=O,85,90
COC(=O)CC(C)OC(C)=O,C=C(O)OC(C)C=C(O)OC,217,221
C#CCC(=O)NCNC(C)=O,C#CCC(=O)NCN=C(C)O,46,52
C#CCC(=O)NCNC(C)=O,C#CC=C(O)NCNC(=C)O,181,185
C#CCC(=O)NCNC(C)=O,C#CC=C(O)NCN=C(C)O,135,136
C#CCC(=O)NCNC(C)=O,C#CC=C(O)NCNC(C)=O,73,74
CC(=O)c1ccnc(S)n1,C=C(O)c1ccnc(=S)[nH]1,77,79
CC(=O)c1ccnc(S)n1,C=C(O)c1ccnc(S)n1,30,33
CC(=O)c1ccnc(S)n1,C=C(O)c1cc[nH]c(=S)n1,52,56
CC(=O)c1ccnc(S)n1,CC(=O)c1ccnc(=S)[nH]1,31,32
CNC(=O)c1cnccc1COCN1CCCCCOC1,CN=C(O)c1cnccc1COCN1CCCCCOC1,64,63
CC(C)(C)c1ccc2c(O)c[nH]c2c1,CC(C)(C)c1ccc2c(c1)=NCC=2O,83,87
CC(C)(C)c1ccc2c(O)c[nH]c2c1,CC(C)(C)c1ccc2c(c1)NCC2=O,-16,-12
O=C=Cc1cccs1,OC#Cc1cccs1,121,118
C#CCc1nccc(-c2ccco2)n1,C#CC=C1N=C(c2ccco2)C=CN1,50,50
C#CCc1nccc(-c2ccco2)n1,C#CC=C1N=CC=C(c2ccco2)N1,57,57
C=CC(C=O)c1ccc(C(F)(F)F)cc1,C=CC(=CO)c1ccc(C(F)(F)F)cc1,0,2
C#CC1CC(C(C)=O)CCC1=O,C#CC1=C(O)CCC(C(=C)O)C1,51,54
C#CC1CC(C(C)=O)CCC1=O,C#CC1CC(C(=C)O)CCC1=O,45,48
C#CC1CC(C(C)=O)CCC1=O,C#CC1CC(C(C)=O)CC=C1O,38,39
C#CC1CC(C(C)=O)CCC1=O,C#CC1=C(O)CCC(=C(C)O)C1,52,53
CC(=O)C1CCC(C(F)(F)F)CC1,C=C(O)C1CCC(C(F)(F)F)CC1,46,49
CC(=O)C1CCC(C(F)(F)F)CC1,CC(O)=C1CCC(C(F)(F)F)CC1,48,48
O=C(O)Cc1nnno1,O=C(O)C=C1N=NNO1,130,132
O=C(O)Cc1nnno1,OC(O)=Cc1nnno1,31,37
O=C(O)Cc1nnno1,O=C(O)C=C1NN=NO1,27,31